Bonds broken and formed, computed (isolated molecules, 298.15 K, bond dissociation enthalpies in kJ/mol, machine-learned potential, ±2 kJ/mol)

CC(=O)CC(N)c1ccc(C)cc1 + [H][H] → Cc1ccc(C(N)CC=O)cc1 + C; broken C-C in CC(=O)CC(N)c1ccc(C)cc1 355, H-H in [H][H] 435; formed C-H in Cc1ccc(C(N)CC=O)cc1 374, C-H in C 438; ΔH 790 - 812 = -22 kJ/mol